Molecules relaxed and distorted: calculated positions (Å); atoms in the order of the SMILES, hydrogens last

# C=C[C@H]1CC1=O

Relaxed:
atom x y z
C1 0.367 1.857 -0.126
C2 -0.628 0.991 0.065
C3 -0.426 -0.391 0.557
C4 -0.220 -1.546 -0.507
C5 0.863 -1.062 0.356
O6 2.021 -1.124 0.648
H7 1.390 1.596 0.112
H8 0.178 2.845 -0.520
H9 -1.648 1.276 -0.166
H10 -1.011 -0.694 1.418
H11 -0.676 -2.502 -0.293
H12 -0.210 -1.244 -1.545

1.888 eV higher:
atom x y z
C1 0.378 1.907 -0.083
C2 -0.552 1.041 -0.025
C3 -0.432 -0.365 0.439
C4 -0.242 -1.475 -0.453
C5 0.895 -1.014 0.205
O6 2.009 -1.092 0.745
H7 1.381 1.629 0.026
H8 0.106 2.781 -0.524
H9 -1.699 1.335 -0.319
H10 -0.984 -0.609 1.564
H11 -0.684 -2.578 -0.300
H12 -0.140 -1.265 -1.534

# NCCCCCOS(=O)(=O)O

10.168 eV higher:
atom x y z
N1 -2.144 -0.611 -0.604
C2 -1.726 -1.993 -0.189
C3 -0.030 -1.812 -0.223
C4 0.610 -0.771 0.984
C5 1.480 -0.044 0.122
C6 1.867 1.282 0.888
O7 0.634 1.961 0.869
S8 0.038 2.570 -0.610
O9 0.956 3.141 -1.282
O10 -1.320 3.382 -0.237
O11 -0.317 1.243 -1.390
H12 -2.883 -0.198 0.045
H13 -2.428 -0.785 -1.644
H14 -2.028 -1.930 1.043
H15 -1.953 -2.747 -0.569
H16 0.232 -3.104 -0.123
H17 0.249 -1.709 -1.243
H18 -0.174 -0.185 1.184
H19 1.030 -1.410 1.503
H20 2.455 -0.351 0.302
H21 1.723 0.161 -0.808
H22 2.061 1.331 1.814
H23 2.546 1.859 0.087
H24 -1.068 0.660 -0.928

Relaxed:
atom x y z
N1 -2.146 -0.572 -0.559
C2 -1.600 -1.840 -0.023
C3 -0.085 -1.874 -0.173
C4 0.586 -0.880 0.782
C5 1.747 -0.087 0.177
C6 1.861 1.305 0.781
O7 0.579 1.978 0.850
S8 -0.049 2.567 -0.468
O9 0.953 3.250 -1.201
O10 -1.230 3.214 -0.034
O11 -0.401 1.307 -1.298
H12 -2.967 -0.285 -0.042
H13 -2.452 -0.713 -1.515
H14 -1.859 -1.900 1.034
H15 -2.058 -2.697 -0.518
H16 0.270 -2.890 0.002
H17 0.166 -1.630 -1.208
H18 -0.170 -0.167 1.107
H19 0.914 -1.397 1.686
H20 2.702 -0.591 0.334
H21 1.610 0.006 -0.898
H22 2.169 1.261 1.823
H23 2.553 1.934 0.224
H24 -1.092 0.702 -0.866

# C=C/C=C(\C(=O)c1cccs1)[N+](=O)[O-]

Relaxed:
atom x y z
C1 0.307 -1.340 3.750
C2 -0.092 -0.704 2.641
C3 0.821 0.127 1.887
C4 0.508 0.777 0.758
C5 -0.834 0.747 0.085
O6 -1.837 1.016 0.718
C7 -0.881 0.292 -1.303
C8 0.131 -0.220 -2.082
C9 -0.315 -0.588 -3.371
C10 -1.654 -0.345 -3.538
S11 -2.378 0.317 -2.144
N12 1.524 1.622 0.134
O13 2.696 1.469 0.446
O14 1.110 2.455 -0.661
H15 -0.372 -1.961 4.314
H16 1.321 -1.247 4.114
H17 -1.112 -0.790 2.294
H18 1.836 0.231 2.251
H19 1.151 -0.327 -1.742
H20 0.317 -1.005 -4.137
H21 -2.248 -0.525 -4.417

0.559 eV higher:
atom x y z
C1 0.307 -1.340 3.750
C2 -0.092 -0.704 2.641
C3 0.821 0.127 1.887
C4 0.508 0.777 0.758
C5 -0.834 0.747 0.085
O6 -1.837 1.016 0.718
C7 -0.881 0.292 -1.303
C8 0.131 -0.220 -2.082
C9 -0.315 -0.588 -3.371
C10 -1.654 -0.345 -3.538
S11 -2.378 0.317 -2.144
N12 1.524 1.622 0.134
O13 2.696 1.469 0.446
O14 1.110 2.455 -0.661
H15 -0.372 -1.961 4.314
H16 1.321 -1.247 4.114
H17 -1.112 -0.790 2.294
H18 1.836 0.231 2.251
H19 1.151 -0.327 -1.742
H20 0.444 -1.089 -4.290
H21 -2.248 -0.525 -4.417

# CC(=O)C/C=C/CBr

1.070 eV higher:
atom x y z
C1 -2.654 -1.529 -0.568
C2 -1.643 -0.720 0.205
O3 -1.958 -0.178 1.225
C4 -0.179 -0.733 -0.223
C5 0.687 0.162 0.464
C6 1.430 0.955 -0.175
C7 2.360 1.976 0.571
Br8 4.258 1.653 0.046
H9 -2.244 -2.558 -0.667
H10 -2.717 -1.035 -1.536
H11 -3.483 -1.640 -0.095
H12 -0.247 -0.565 -1.320
H13 0.142 -1.826 -0.199
H14 0.720 0.008 1.570
H15 1.352 1.157 -1.234
H16 2.205 3.001 0.304
H17 2.254 1.801 1.593

Relaxed:
atom x y z
C1 -2.647 -1.567 -0.545
C2 -1.642 -0.770 0.244
O3 -1.945 -0.151 1.238
C4 -0.217 -0.796 -0.282
C5 0.698 0.135 0.439
C6 1.436 1.063 -0.169
C7 2.324 1.993 0.568
Br8 4.199 1.688 0.077
H9 -2.290 -2.585 -0.700
H10 -2.773 -1.117 -1.531
H11 -3.601 -1.579 -0.028
H12 -0.231 -0.583 -1.353
H13 0.131 -1.830 -0.187
H14 0.737 0.042 1.518
H15 1.404 1.170 -1.247
H16 2.146 3.033 0.315
H17 2.269 1.852 1.642

# O=C(Br)/C=C/[C@H](O)CC(=O)O

0.516 eV higher:
atom x y z
O1 1.016 3.233 2.173
C2 -0.007 2.471 2.453
Br3 -0.881 2.774 4.117
C4 -0.486 1.458 1.610
C5 0.072 1.177 0.431
C6 -0.412 0.100 -0.480
O7 -1.523 -0.535 0.100
C8 0.718 -0.891 -0.756
C9 0.291 -1.952 -1.732
O10 -0.846 -2.153 -2.087
O11 1.326 -2.681 -2.171
H12 -1.342 0.921 1.983
H13 0.932 1.751 0.102
H14 -0.695 0.568 -1.432
H15 -1.830 -1.180 -0.546
H16 1.005 -1.387 0.174
H17 1.606 -0.393 -1.146
H18 0.964 -3.351 -2.766

Relaxed:
atom x y z
O1 1.016 3.233 2.173
C2 0.086 2.541 2.428
Br3 -0.881 2.774 4.117
C4 -0.486 1.458 1.610
C5 0.072 1.177 0.431
C6 -0.412 0.100 -0.480
O7 -1.523 -0.535 0.100
C8 0.718 -0.891 -0.756
C9 0.291 -1.952 -1.732
O10 -0.846 -2.153 -2.087
O11 1.326 -2.681 -2.171
H12 -1.342 0.921 1.983
H13 0.932 1.751 0.102
H14 -0.695 0.568 -1.432
H15 -1.830 -1.180 -0.546
H16 1.005 -1.387 0.174
H17 1.606 -0.393 -1.146
H18 0.964 -3.351 -2.766

# C=C(C)[C@H]1[C@@H]2[C@@H](B(O)O)[C@H]12

Relaxed:
atom x y z
C1 -0.611 1.420 1.928
C2 -1.390 0.799 1.040
C3 -2.887 0.880 1.094
C4 -0.838 -0.025 -0.072
C5 0.457 0.383 -0.710
C6 0.884 -0.948 -1.271
B7 2.415 -1.175 -1.517
O8 2.890 -1.938 -2.538
O9 3.366 -0.617 -0.715
C10 0.419 -0.811 0.155
H11 -1.039 2.012 2.725
H12 0.468 1.357 1.882
H13 -3.280 1.300 0.167
H14 -3.321 -0.116 1.202
H15 -3.220 1.497 1.924
H16 -1.584 -0.474 -0.724
H17 0.994 1.310 -0.610
H18 0.179 -1.422 -1.955
H19 2.193 -2.310 -3.076
H20 2.985 -0.091 -0.010
H21 0.920 -1.026 1.083

0.251 eV higher:
atom x y z
C1 -0.611 1.420 1.928
C2 -1.390 0.799 1.040
C3 -2.887 0.880 1.094
C4 -0.838 -0.025 -0.072
C5 0.457 0.383 -0.710
C6 0.884 -0.948 -1.271
B7 2.415 -1.175 -1.517
O8 2.890 -1.938 -2.538
O9 3.403 -0.669 -0.786
C10 0.419 -0.811 0.155
H11 -1.039 2.012 2.725
H12 0.468 1.357 1.882
H13 -3.280 1.300 0.167
H14 -3.321 -0.116 1.202
H15 -3.220 1.497 1.924
H16 -1.584 -0.474 -0.724
H17 0.994 1.310 -0.610
H18 0.179 -1.422 -1.955
H19 2.193 -2.310 -3.076
H20 2.985 -0.091 -0.010
H21 0.920 -1.026 1.083